# Calculated bond strengths (isolated molecules, 298.15 K, some bonds left out, machine-learned potential, ±0.03 eV)

## C[Si](CCl)(COC(F)(F)F)N1CCOCCC1C(=O)O

bond	radicals formed	bond dissociation enthalpy (eV)
C-F	C[Si](CCl)(CO[C](F)F)N1CCOCCC1C(=O)O + fluorine atom ([F])	5.570
C-O	C[Si](CCl)(COC(F)(F)F)N1CCOCCC1[C]=O + hydroxyl radical ([OH])	4.713
C-H	[CH2][Si](CCl)(COC(F)(F)F)N1CCOCCC1C(=O)O + hydrogen atom ([H])	4.397
N-Si	C[Si](CCl)COC(F)(F)F + O=C(O)C1CCOCC[N]1	4.346
C-H	C[Si](CCl)(COC(F)(F)F)N1CCOC[CH]C1C(=O)O + hydrogen atom ([H])	4.264
C-H	C[Si](CCl)(COC(F)(F)F)N1CCO[CH]CC1C(=O)O + hydrogen atom ([H])	4.231
C-H	C[Si](CCl)(COC(F)(F)F)N1C[CH]OCCC1C(=O)O + hydrogen atom ([H])	4.205
C-O	C[Si](C[O])(CCl)N1CCOCCC1C(=O)O + F[C](F)F	4.152
C-Si	methyl radical ([CH3]) + O=C(O)C1CCOCCN1[Si](CCl)COC(F)(F)F	4.093
C-H	C[Si]([CH]OC(F)(F)F)(CCl)N1CCOCCC1C(=O)O + hydrogen atom ([H])	4.087
C-H	C[Si]([CH]Cl)(COC(F)(F)F)N1CCOCCC1C(=O)O + hydrogen atom ([H])	4.085
C-O	[CH2][Si](C)(CCl)N1CCOCCC1C(=O)O + [O]C(F)(F)F	4.051
C-H	C[Si](CCl)(COC(F)(F)F)N1[CH]COCCC1C(=O)O + hydrogen atom ([H])	4.042
C-Si	C[Si](COC(F)(F)F)N1CCOCCC1C(=O)O + [CH2]Cl	3.905
C-Si	C[Si](CCl)N1CCOCCC1C(=O)O + [CH2]OC(F)(F)F	3.806
C-C	C[Si](CCl)(COC(F)(F)F)N1[CH]CCOCC1 + O=[C]O	3.607
C-Cl	[CH2][Si](C)(COC(F)(F)F)N1CCOCCC1C(=O)O + chlorine atom ([Cl])	3.536
C-H	C[Si](CCl)(COC(F)(F)F)N1CCOCC[C]1C(=O)O + hydrogen atom ([H])	3.317

## Cc1[nH]c2c(C(F)(F)Cl)ncc(C)c2c1B(O)O

bond	radicals formed	bond dissociation enthalpy (eV)
B-O	Cc1[nH]c2c(C(F)(F)Cl)ncc(C)c2c1[B]O + hydroxyl radical ([OH])	6.326
C-B	Cc1[c]c2c(C)cnc(C(F)(F)Cl)c2[nH]1 + O[B]O	5.441
O-H	Cc1[nH]c2c(C(F)(F)Cl)ncc(C)c2c1B([O])O + hydrogen atom ([H])	4.849
C-C	methyl radical ([CH3]) + Cc1cnc(C(F)(F)Cl)c2[nH][c]c(B(O)O)c12	4.766
C-F	Cc1[nH]c2c([C](F)Cl)ncc(C)c2c1B(O)O + fluorine atom ([F])	4.758
C-H	Cc1[nH]c2c(C(F)(F)Cl)n[c]c(C)c2c1B(O)O + hydrogen atom ([H])	4.727
C-C	Cc1[nH]c2c(C(F)(F)Cl)nc[c]c2c1B(O)O + methyl radical ([CH3])	4.534
C-C	Cc1[nH]c2[c]ncc(C)c2c1B(O)O + F[C](F)Cl	4.376
N-H	CC1=C(B(O)O)c2c(C)cnc(C(F)(F)Cl)c2[N]1 + hydrogen atom ([H])	4.267
C-H	[CH2]c1cnc(C(F)(F)Cl)c2[nH]c(C)c(B(O)O)c12 + hydrogen atom ([H])	3.871
C-H	[CH2]c1[nH]c2c(C(F)(F)Cl)ncc(C)c2c1B(O)O + hydrogen atom ([H])	3.804
C-Cl	Cc1[nH]c2c([C](F)F)ncc(C)c2c1B(O)O + chlorine atom ([Cl])	3.421

## Cc1[nH]ccc1P(C)C

bond	radicals formed	bond dissociation enthalpy (eV)
C-H	Cc1[nH][c]cc1P(C)C + hydrogen atom ([H])	5.155
C-H	Cc1[nH]c[c]c1P(C)C + hydrogen atom ([H])	5.149
C-C	methyl radical ([CH3]) + CP(C)c1[c][nH]cc1	4.849
C-H	[CH2]P(C)c1cc[nH]c1C + hydrogen atom ([H])	4.214
C-P	Cc1[c]cc[nH]1 + C[P]C	4.093
N-H	CC1=C(P(C)C)C=C[N]1 + hydrogen atom ([H])	3.958
C-H	[CH2]c1[nH]ccc1P(C)C + hydrogen atom ([H])	3.795
C-P	C[P]c1cc[nH]c1C + methyl radical ([CH3])	3.032